Calculated forces (±0.009 eV/Å), one bond to hydrogen stretched or pressed. Atoms in the order of the SMILES, hydrogens last

molecule,bond,relaxed length (Å),length (Å),"force on H, away from its neighbour (eV/Å)",energy above the relaxed shape (eV)
Cc1ccc(BC[N+](=O)[O-])cc1,C3–H16,1.09,0.99,3.87,0.15
CS(=O)(=O)/C=C\[C@H](S)C=O,C6–H15,1.08,0.95,6.60,0.38
CC#CCN(C)C,C4–H12,1.09,0.96,6.32,0.36